# Computed reaction thermochemistry (gas phase, 298.15 K, machine-learned potential, ±3 kJ/mol)

| reaction | ΔH (kJ/mol) | ΔG (kJ/mol) |
| --- | --- | --- |
| O=[N+]([O-])c1c(S)nc(Cl)nc1CO + O = OCc1cc(S)nc(Cl)n1 + O[N+](=O)[O-] | 93.8 | 83.5 |
| OCc1nc(Cl)nc(S)c1Cl + Cl = OCc1cc(S)nc(Cl)n1 + ClCl | 115.4 | 111.8 |
| CO + Cc1cc(S)nc(Cl)n1 = OCc1cc(S)nc(Cl)n1 + C | -20.8 | -10.7 |
| OC(Cl)c1cc(S)nc(Cl)n1 + Cl = OCc1cc(S)nc(Cl)n1 + ClCl | 134.5 | 130.2 |
| O=[N+]([O-])c1ccc(-c2nc(Br)co2)cc1 + O = Brc1coc(-c2ccccc2)n1 + O[N+](=O)[O-] | 123.4 | 117.4 |
| Clc1cccc(-c2nc(Br)co2)c1 + Cl = Brc1coc(-c2ccccc2)n1 + ClCl | 120.7 | 118.0 |
| O=[N+]([O-])c1cccc(-c2nc(Br)co2)c1 + O = Brc1coc(-c2ccccc2)n1 + O[N+](=O)[O-] | 123.0 | 116.3 |
| Clc1ccc(-c2nc(Br)co2)cc1 + Cl = Brc1coc(-c2ccccc2)n1 + ClCl | 121.9 | 119.9 |
| Clc1nc(Br)co1 + Br = Brc1coc(Br)n1 + Cl | -2.1 | -2.2 |
| Clc1oc(Br)nc1Br + Cl = Brc1coc(Br)n1 + ClCl | 102.3 | 100.7 |
| O=[N+]([O-])c1oc(Br)nc1Br + O = Brc1coc(Br)n1 + O[N+](=O)[O-] | 80.1 | 74.8 |
| Clc1coc(Br)n1 + Br = Brc1coc(Br)n1 + Cl | -4.0 | -4.0 |
| Cc1ccccc1 + Cc1nc(Br)co1 = Brc1coc(Cc2ccccc2)n1 + C | -6.8 | 7.8 |
| Clc1coc(Cc2ccccc2)n1 + Br = Brc1coc(Cc2ccccc2)n1 + Cl | -3.9 | -3.5 |
| Clc1ccc(Cc2nc(Br)co2)cc1 + Cl = Brc1coc(Cc2ccccc2)n1 + ClCl | 122.2 | 119.2 |
| O=[N+]([O-])c1cccc(Cc2nc(Br)co2)c1 + O = Brc1coc(Cc2ccccc2)n1 + O[N+](=O)[O-] | 126.4 | 119.0 |
| O=[N+]([O-])c1ocnc1Br + O = Brc1cocn1 + O[N+](=O)[O-] | 82.4 | 77.2 |
| Clc1ocnc1Br + Cl = Brc1cocn1 + ClCl | 103.2 | 101.5 |
| Clc1cocn1 + Br = Brc1cocn1 + Cl | -3.8 | -3.8 |
| Clc1nc(Br)co1 + Cl = Brc1cocn1 + ClCl | 105.6 | 103.7 |
| Clc1coc(Br)n1 + Cl = Brc1ncco1 + ClCl | 107.7 | 105.9 |
| Clc1ncco1 + Br = Brc1ncco1 + Cl | -1.9 | -2.0 |
| O=[N+]([O-])c1cnc(Br)o1 + O = Brc1ncco1 + O[N+](=O)[O-] | 88.6 | 83.7 |
| O=[N+]([O-])c1coc(Br)n1 + O = Brc1ncco1 + O[N+](=O)[O-] | 97.2 | 92.4 |
| C#Cc1nc(Br)oc1Cl + Cl = C#Cc1coc(Br)n1 + ClCl | 104.0 | 102.4 |
| C=Cc1coc(Br)n1 = C#Cc1coc(Br)n1 + [H][H] | 187.1 | 149.6 |
| C#Cc1nc(Br)oc1[N+](=O)[O-] + O = C#Cc1coc(Br)n1 + O[N+](=O)[O-] | 82.0 | 77.1 |
| C#Cc1coc(Cl)n1 + Br = C#Cc1coc(Br)n1 + Cl | -2.0 | -2.1 |
| C#Cc1coc(C(C)(C)CCl)n1 + Cl = C#Cc1coc(C(C)(C)C)n1 + ClCl | 116.1 | 113.9 |
| C#Cc1nc(C(C)(C)C)oc1[N+](=O)[O-] + O = C#Cc1coc(C(C)(C)C)n1 + O[N+](=O)[O-] | 91.6 | 86.2 |
| C#Cc1coc(C(C)C)n1 + CC = C#Cc1coc(C(C)(C)C)n1 + C | -22.3 | -16.5 |
| C=Cc1coc(C(C)(C)C)n1 = C#Cc1coc(C(C)(C)C)n1 + [H][H] | 184.1 | 146.4 |